Proton affinities, calculated (gas phase, 298.15 K, machine-learned potential, ±2 kJ/mol)

C=CCC(=O)CF:

| ion formed | atom | proton affinity (kJ/mol) |
| --- | --- | --- |
| C=CCC(=[OH+])CF | O | 805 |

C=CCC(=O)CNC(C)=O:

| ion formed | atom | proton affinity (kJ/mol) |
| --- | --- | --- |
| C=CCC(=O)CNC(C)=[OH+] | O | 904 |

C=CCC(=O)CP(=O)(OC)OC:

| ion formed | atom | proton affinity (kJ/mol) |
| --- | --- | --- |
| C=CCC(=O)CP(=[OH+])(OC)OC | O | 919 |

C=CCC(=O)CS(C)(=O)=O:

| ion formed | atom | proton affinity (kJ/mol) |
| --- | --- | --- |
| C=CCC(=[OH+])CS(C)(=O)=O | O | 830 |
| C=CCC(=O)CS(C)(=O)=[OH+] | O | 829 |

C=CCC(=O)C[N+](=O)[O-]:

| ion formed | atom | proton affinity (kJ/mol) |
| --- | --- | --- |
| C=CCC(=[OH+])C[N+](=O)[O-] | O | 802 |

C=CCCC(=O)CCO:

| ion formed | atom | proton affinity (kJ/mol) |
| --- | --- | --- |
| C=CCCC(=[OH+])CCO | O | 874 |

CC#CCC(=O)CCOC:

| ion formed | atom | proton affinity (kJ/mol) |
| --- | --- | --- |
| CC#CCC(=[OH+])CCOC | O | 886 |

CC#CCC(=O)CN:

| ion formed | atom | proton affinity (kJ/mol) |
| --- | --- | --- |
| CC#CCC(=O)C[NH3+] | N | 919 |

CC#CCC(=O)CN(C)C:

| ion formed | atom | proton affinity (kJ/mol) |
| --- | --- | --- |
| CC#CCC(=O)C[NH+](C)C | N | 970 |

CC(=O)CBr:

| ion formed | atom | proton affinity (kJ/mol) |
| --- | --- | --- |
| CC(=[OH+])CBr | O | 808 |

CC(=O)CC(=O)CC(C)=O:

| ion formed | atom | proton affinity (kJ/mol) |
| --- | --- | --- |
| CC(=O)CC(=O)CC(C)=[OH+] | O | 874 |